Distorted molecules, calculated positions (Å) and forces (meV/Å, ±9). Atoms in the order of the SMILES, hydrogens last

NC[C@H]1C=C[C@H](c2ccncc2)C=C1

Energy above the relaxed shape: 6309 meV

| atom | x (Å) | y (Å) | z (Å) | Fx (meV/Å) | Fy (meV/Å) | Fz (meV/Å) |
| --- | --- | --- | --- | --- | --- | --- |
| N1 | -3.627 | -1.005 | 0.039 | -4059 | 3128 | 7791 |
| C2 | -3.063 | -1.733 | -0.898 | 8034 | -5619 | 6673 |
| C3 | -1.505 | -1.428 | -0.956 | -280 | 983 | -3835 |
| C4 | -1.279 | 0.060 | -1.439 | 2124 | -2913 | 6521 |
| C5 | -0.690 | 0.996 | -0.667 | -2493 | 972 | -6914 |
| C6 | -0.122 | 0.666 | 0.537 | 6327 | -3215 | 1293 |
| C7 | 1.418 | 0.948 | 0.567 | 2724 | 3833 | 1931 |
| C8 | 2.396 | 0.381 | -0.364 | -2980 | 3940 | 5737 |
| C9 | 3.652 | 0.692 | -0.297 | 5217 | -280 | -3187 |
| N10 | 4.211 | 1.668 | 0.410 | 2930 | -626 | -1087 |
| C11 | 3.543 | 2.262 | 1.259 | -6199 | 2756 | 5115 |
| C12 | 2.001 | 1.936 | 1.523 | 3846 | -3784 | -5879 |
| C13 | -0.080 | -0.787 | 0.950 | -3922 | -2748 | -1038 |
| C14 | -0.848 | -1.751 | 0.285 | 2809 | 9562 | -981 |
| H15 | -3.696 | -0.026 | -0.080 | -4 | 848 | -947 |
| H16 | -3.513 | -1.029 | 1.138 | 349 | -1109 | -3385 |
| H17 | -3.082 | -2.870 | -0.652 | -418 | 1735 | -518 |
| H18 | -3.438 | -1.563 | -1.715 | -3951 | 1494 | -8792 |
| H19 | -1.139 | -2.070 | -1.837 | -125 | 555 | 1177 |
| H20 | -1.735 | 0.218 | -2.267 | -2572 | 1564 | -5481 |
| H21 | -0.641 | 2.016 | -1.224 | 241 | -1480 | 1803 |
| H22 | -0.493 | 1.265 | 1.225 | -1693 | 2503 | 3858 |
| H23 | 2.014 | -0.294 | -0.897 | -2391 | -5376 | -4788 |
| H24 | 4.444 | 0.300 | -1.050 | -1798 | 70 | 1216 |
| H25 | 3.936 | 3.127 | 1.928 | -320 | -1596 | -1387 |
| H26 | 1.411 | 2.567 | 2.035 | -1842 | 1936 | 2212 |
| H27 | 0.273 | -1.137 | 1.908 | 601 | 674 | 126 |
| H28 | -0.901 | -2.647 | 0.534 | -152 | -7808 | 2763 |

Bond to hydrogen, length, relaxed length, force on H away from its neighbour:
N1–H15 0.989 1.013 954
N1–H16 1.105 1.013 -3306
C2–H17 1.163 1.091 -1798
C2–H18 0.915 1.091 9748
C3–H19 1.150 1.096 -1251
C4–H20 0.958 1.084 6217
C5–H21 1.163 1.084 -2151
C6–H22 0.985 1.096 4856
C8–H23 0.941 1.082 7538
C9–H24 1.161 1.084 -2039
C11–H25 1.162 1.083 -2095
C12–H26 1.004 1.081 3427
C13–H27 1.079 1.084 90
C14–H28 0.931 1.085 8258

CC(C)(C)c1cc(C(N)=O)no1

Energy above the relaxed shape: 422 meV

| atom | x (Å) | y (Å) | z (Å) | Fx (meV/Å) | Fy (meV/Å) | Fz (meV/Å) |
| --- | --- | --- | --- | --- | --- | --- |
| C1 | -1.169 | -1.540 | 1.482 | 1647 | -188 | 1933 |
| C2 | -0.443 | -0.181 | 1.494 | -1033 | -466 | -1194 |
| C3 | 0.752 | -0.227 | 2.411 | -41 | -231 | 723 |
| C4 | -1.425 | 0.901 | 1.894 | 340 | 355 | 949 |
| C5 | -0.045 | 0.128 | 0.081 | 1810 | -388 | 550 |
| C6 | -0.040 | -0.587 | -1.067 | -325 | 1004 | -980 |
| C7 | 0.605 | 0.331 | -1.994 | -709 | -2192 | -351 |
| C8 | 0.852 | 0.041 | -3.462 | 108 | 1664 | 2288 |
| N9 | 1.514 | 1.036 | -4.044 | 502 | -815 | -3829 |
| O10 | 0.486 | -0.967 | -3.978 | -584 | -1615 | -895 |
| N11 | 1.031 | 1.406 | -1.438 | 438 | 463 | 1186 |
| O12 | 0.712 | 1.263 | -0.068 | -885 | 120 | -713 |
| H13 | -0.452 | -2.337 | 1.186 | -679 | 377 | 68 |
| H14 | -2.030 | -1.518 | 0.886 | -1087 | -86 | -1139 |
| H15 | -1.518 | -1.750 | 2.522 | 350 | 42 | -687 |
| H16 | 0.430 | -0.440 | 3.444 | 30 | 31 | -391 |
| H17 | 1.254 | 0.722 | 2.423 | 343 | 455 | -20 |
| H18 | 1.461 | -0.996 | 2.118 | 43 | -67 | -102 |
| H19 | -0.943 | 1.880 | 1.914 | -87 | -43 | -143 |
| H20 | -1.738 | 0.685 | 2.906 | -282 | 57 | 333 |
| H21 | -2.301 | 0.936 | 1.267 | -198 | -30 | -328 |
| H22 | -0.539 | -1.516 | -1.321 | 260 | 296 | 136 |
| H23 | 1.813 | 1.855 | -3.604 | 248 | 975 | 899 |
| H24 | 1.692 | 0.920 | -5.070 | -208 | 286 | 1703 |

Bond to hydrogen, length, relaxed length, force on H away from its neighbour:
C1–H13 1.112 1.090 -726
C1–H14 1.047 1.090 1540
C1–H15 1.117 1.090 -757
C3–H16 1.103 1.089 -381
C3–H17 1.074 1.089 562
C3–H18 1.086 1.090 103
C4–H19 1.091 1.089 -80
C4–H20 1.081 1.090 382
C4–H21 1.078 1.089 351
C6–H22 1.085 1.074 -405
N9–H23 0.977 1.004 1299
N9–H24 1.048 1.002 -1735

C#CCON=O

Energy above the relaxed shape: 441 meV

| atom | x (Å) | y (Å) | z (Å) | Fx (meV/Å) | Fy (meV/Å) | Fz (meV/Å) |
| --- | --- | --- | --- | --- | --- | --- |
| C1 | -0.557 | -1.917 | -0.973 | 13 | 22 | 9 |
| C2 | 0.017 | -0.907 | -0.654 | -15 | -6 | -11 |
| C3 | 0.716 | 0.312 | -0.259 | 362 | -220 | -676 |
| O4 | -0.192 | 1.332 | 0.169 | 461 | -775 | 858 |
| N5 | -0.333 | 1.107 | 1.536 | -4544 | 4888 | 1056 |
| O6 | -1.189 | 1.968 | 1.955 | 3747 | -3938 | -1180 |
| H7 | -1.065 | -2.806 | -1.253 | 4 | 15 | 3 |
| H8 | 1.422 | 0.100 | 0.543 | -25 | 38 | -46 |
| H9 | 1.258 | 0.734 | -1.102 | -3 | -22 | -15 |

Bond to hydrogen, length, relaxed length, force on H away from its neighbour:
C1–H7 1.062 1.062 -15
C3–H8 1.089 1.089 -57
C3–H9 1.087 1.087 2

O=C1NC(=O)[C@H](CCl)[C@@H]1F

Energy above the relaxed shape: 2852 meV

| atom | x (Å) | y (Å) | z (Å) | Fx (meV/Å) | Fy (meV/Å) | Fz (meV/Å) |
| --- | --- | --- | --- | --- | --- | --- |
| O1 | -0.575 | 0.969 | 2.891 | 312 | -185 | -1156 |
| C2 | -0.461 | 0.800 | 1.701 | -389 | -1753 | -374 |
| N3 | -1.038 | 1.550 | 0.701 | -661 | 2076 | -1342 |
| C4 | -0.585 | 1.274 | -0.591 | 2273 | -6673 | 4859 |
| O5 | -0.872 | 1.492 | -1.667 | -2349 | 3579 | -5199 |
| C6 | 0.418 | -0.159 | -0.439 | 1750 | 7389 | -1050 |
| C7 | 0.289 | -1.064 | -1.563 | 646 | -2905 | 4602 |
| Cl8 | 1.685 | -2.200 | -1.267 | 93 | -389 | -494 |
| C9 | 0.190 | -0.480 | 0.906 | 3535 | -409 | 7543 |
| F10 | -0.551 | -1.590 | 1.169 | -1005 | -126 | -543 |
| H11 | -1.721 | 2.307 | 0.850 | 767 | -524 | 201 |
| H12 | 1.455 | 0.513 | -0.530 | -2182 | -2179 | 371 |
| H13 | -0.557 | -1.693 | -1.391 | -769 | -122 | -1000 |
| H14 | 0.522 | -0.576 | -2.386 | 105 | 1714 | -4214 |
| H15 | 1.189 | -0.676 | 1.630 | -2126 | 508 | -2205 |

Bond to hydrogen, length, relaxed length, force on H away from its neighbour:
N3–H11 1.030 1.008 -864
C6–H12 1.239 1.093 -3035
C7–H13 1.068 1.084 520
C7–H14 0.985 1.084 4396
C9–H15 1.249 1.085 -3058